# Conformers of CCCC(=O)C[C@@H](O)C(C)C (computed, gas phase, atoms numbered as in the SMILES, hydrogens last, ±0.4 kJ/mol)

conformer  shape                                                                                                                     ΔE (kJ/mol)
1          C1-C2-C3-C4 -70°; C2-C3-C4-O5 -17°; C3-C4-C6-C7 169°; C4-C6-C7-O8 60°; C6-C7-O8-H22 -60°; hydrogen bond O8-H···O5 2.02 Å  0.0
2          C1-C2-C3-C4 180°; C2-C3-C4-O5 1°; C3-C4-C6-C7 175°; C4-C6-C7-O8 59°; C6-C7-O8-H22 -62°; hydrogen bond O8-H···O5 2.05 Å    0.6
3          C1-C2-C3-C4 180°; C2-C3-C4-O5 89°; C3-C4-C6-C7 170°; C4-C6-C7-O8 59°; C6-C7-O8-H22 -61°; hydrogen bond O8-H···O5 2.03 Å   3.0
4          C1-C2-C3-C4 179°; C2-C3-C4-O5 6°; C3-C4-C6-C7 -157°; C4-C6-C7-O8 -65°; C6-C7-O8-H22 57°; hydrogen bond O8-H···O5 2.06 Å   3.8
5          C1-C2-C3-C4 -74°; C2-C3-C4-O5 -6°; C3-C4-C6-C7 -155°; C4-C6-C7-O8 -66°; C6-C7-O8-H22 56°; hydrogen bond O8-H···O5 2.06 Å  4.1